## Bond lengths and angles (computed, isolated molecules, atoms numbered as in the SMILES, hydrogens last)

### CO[C@]1(O)CCN[C@H]1C(N)=O

bond: length (Å)
C1-O2: 1.417
O2-C3: 1.408
C3-O4: 1.393
C3-C5: 1.533
C5-C6: 1.522
C6-N7: 1.472
N7-C8: 1.468
C8-C9: 1.523
C9-N10: 1.341
C9=O11: 1.225
C8-C3: 1.566

angle: value (degrees)
C1-O2-C3: 113.6
O2-C3-O4: 112.0
O2-C3-C5: 113.9
O2-C3-C8: 105.8
O4-C3-C5: 107.5
O4-C3-C8: 113.8
C5-C3-C8: 103.7
C3-C5-C6: 102.7
C5-C6-N7: 105.0
C6-N7-C8: 105.0
N7-C8-C9: 112.0
N7-C8-C3: 107.6
C9-C8-C3: 112.3
C8-C9-N10: 115.0

### CO[C@]1(O)CCN[C@@H]1C(N)=O

bond: length (Å)
C1-O2: 1.417
O2-C3: 1.414
C3-O4: 1.387
C3-C5: 1.520
C5-C6: 1.527
C6-N7: 1.487
N7-C8: 1.464
C8-C9: 1.514
C9-N10: 1.343
C9=O11: 1.224
C8-C3: 1.536

angle: value (degrees)
C1-O2-C3: 114.8
O2-C3-O4: 111.9
O2-C3-C5: 111.4
O2-C3-C8: 105.1
O4-C3-C5: 113.2
O4-C3-C8: 113.0
C5-C3-C8: 101.5
C3-C5-C6: 101.1
C5-C6-N7: 105.9
C6-N7-C8: 107.8
N7-C8-C9: 116.5
N7-C8-C3: 104.8
C9-C8-C3: 108.8
C8-C9-N10: 115.7

### O=C(Nc1cccc2c1NCC2)[C@H]1CC[C@H]2NCOC[C@@H]21

bond: length (Å)
O1=C2: 1.223
C2-N3: 1.359
N3-C4: 1.417
C4:C5: 1.398
C5:C6: 1.387
C6:C7: 1.398
C7:C8: 1.380
C8:C9: 1.401
C9-N10: 1.392
N10-C11: 1.473
C11-C12: 1.535
C2-C13: 1.513
C13-C14: 1.555
C14-C15: 1.548
C15-C16: 1.518
C16-N17: 1.452
N17-C18: 1.444
C18-O19: 1.423
O19-C20: 1.423
C20-C21: 1.513
C9:C4: 1.392
C21-C13: 1.528
C12-C8: 1.507
C21-C16: 1.524

angle: value (degrees)
O1-C2-N3: 123.3
O1-C2-C13: 121.7
N3-C2-C13: 114.9
C2-N3-C4: 126.8
N3-C4-C5: 118.5
N3-C4-C9: 122.9
C5-C4-C9: 118.5
C4-C5-C6: 121.4
C5-C6-C7: 120.0
C6-C7-C8: 118.9
C7-C8-C9: 121.4
C7-C8-C12: 130.8
C9-C8-C12: 107.7
C8-C9-N10: 111.4

### O=C(Nc1cccc2c1NCC2)[C@H]1CC[C@@H]2NCOC[C@@H]21

bond: length (Å)
O1=C2: 1.225
C2-N3: 1.359
N3-C4: 1.417
C4:C5: 1.398
C5:C6: 1.387
C6:C7: 1.398
C7:C8: 1.380
C8:C9: 1.401
C9-N10: 1.392
N10-C11: 1.472
C11-C12: 1.534
C2-C13: 1.511
C13-C14: 1.547
C14-C15: 1.542
C15-C16: 1.520
C16-N17: 1.461
N17-C18: 1.448
C18-O19: 1.406
O19-C20: 1.420
C20-C21: 1.518
C9:C4: 1.393
C21-C13: 1.540
C12-C8: 1.507
C21-C16: 1.529

angle: value (degrees)
O1-C2-N3: 123.2
O1-C2-C13: 121.8
N3-C2-C13: 114.9
C2-N3-C4: 126.9
N3-C4-C5: 118.4
N3-C4-C9: 123.1
C5-C4-C9: 118.4
C4-C5-C6: 121.5
C5-C6-C7: 119.9
C6-C7-C8: 118.9
C7-C8-C9: 121.4
C7-C8-C12: 130.8
C9-C8-C12: 107.6
C8-C9-N10: 111.3

### COC[C@@H]1C=C[C@H]([Si](C)(C)C)C=C1

bond: length (Å)
C1-O2: 1.407
O2-C3: 1.410
C3-C4: 1.525
C4-C5: 1.502
C5=C6: 1.336
C6-C7: 1.496
C7-Si8: 1.900
Si8-C9: 1.869
Si8-C10: 1.865
Si8-C11: 1.869
C7-C12: 1.495
C12=C13: 1.335
C13-C4: 1.502

angle: value (degrees)
C1-O2-C3: 111.4
O2-C3-C4: 108.8
C3-C4-C5: 111.4
C3-C4-C13: 110.2
C5-C4-C13: 111.7
C4-C5-C6: 123.5
C5-C6-C7: 123.8
C6-C7-Si8: 110.7
C6-C7-C12: 111.9
Si8-C7-C12: 110.7
C7-Si8-C9: 108.6
C7-Si8-C10: 109.7
C7-Si8-C11: 108.6
C9-Si8-C10: 110.1

### COC(=O)C1CCN(C2CC2)CC1

bond: length (Å)
C1-O2: 1.431
O2-C3: 1.346
C3=O4: 1.205
C3-C5: 1.508
C5-C6: 1.531
C6-C7: 1.519
C7-N8: 1.456
N8-C9: 1.432
C9-C10: 1.496
C10-C11: 1.508
N8-C12: 1.457
C12-C13: 1.519
C13-C5: 1.521
C11-C9: 1.497

angle: value (degrees)
C1-O2-C3: 114.4
O2-C3-O4: 123.0
O2-C3-C5: 111.3
O4-C3-C5: 125.7
C3-C5-C6: 111.1
C3-C5-C13: 111.5
C6-C5-C13: 110.0
C5-C6-C7: 110.0
C6-C7-N8: 110.9
C7-N8-C9: 111.1
C7-N8-C12: 110.8
C9-N8-C12: 111.0
N8-C9-C10: 117.5
N8-C9-C11: 117.5